# Calculated conformers (isolated molecules, atoms numbered as in the SMILES, hydrogens last, machine-learned potential, ±0.004 eV)

## NCCOC(=O)CON=O

| conformer | shape | ΔE (eV) |
| --- | --- | --- |
| 1 | H11-N1-C2-C3 -176°; N1-C2-C3-O4 -64°; C2-C3-O4-C5 -179°; C3-O4-C5-O6 2°; O4-C5-C7-O8 -169° | 0.000 |
| 2 | H11-N1-C2-C3 -66°; N1-C2-C3-O4 65°; C2-C3-O4-C5 -180°; C3-O4-C5-O6 -1°; O4-C5-C7-O8 19° | 0.005 |
| 3 | H11-N1-C2-C3 57°; N1-C2-C3-O4 -62°; C2-C3-O4-C5 174°; C3-O4-C5-O6 1°; O4-C5-C7-O8 18° | 0.014 |
| 4 | H11-N1-C2-C3 60°; N1-C2-C3-O4 -179°; C2-C3-O4-C5 -176°; C3-O4-C5-O6 0°; O4-C5-C7-O8 170° | 0.043 |
| 5 | H11-N1-C2-C3 -71°; N1-C2-C3-O4 -62°; C2-C3-O4-C5 -80°; C3-O4-C5-O6 -1°; O4-C5-C7-O8 -173° | 0.053 |

## NCCOC(=O)Cc1ccc(F)cc1

| conformer | shape | ΔE (eV) |
| --- | --- | --- |
| 1 | H15-N1-C2-C3 -178°; N1-C2-C3-O4 -60°; C2-C3-O4-C5 -80°; C3-O4-C5-O6 -8°; O4-C5-C7-C8 -74° | 0.000 |
| 2 | H15-N1-C2-C3 179°; N1-C2-C3-O4 64°; C2-C3-O4-C5 -166°; C3-O4-C5-O6 -5°; O4-C5-C7-C8 -62° | 0.029 |
| 3 | H15-N1-C2-C3 -178°; N1-C2-C3-O4 -64°; C2-C3-O4-C5 -175°; C3-O4-C5-O6 -1°; O4-C5-C7-C8 -79° | 0.039 |
| 4 | H15-N1-C2-C3 56°; N1-C2-C3-O4 -62°; C2-C3-O4-C5 179°; C3-O4-C5-O6 -2°; O4-C5-C7-C8 -84° | 0.042 |
| 5 | H15-N1-C2-C3 61°; N1-C2-C3-O4 60°; C2-C3-O4-C5 87°; C3-O4-C5-O6 -2°; O4-C5-C7-C8 -84° | 0.060 |

## NCCOC(=O)Cc1ccc([N+](=O)[O-])cc1

| conformer | shape | ΔE (eV) |
| --- | --- | --- |
| 1 | H17-N1-C2-C3 -178°; N1-C2-C3-O4 -61°; C2-C3-O4-C5 -81°; C3-O4-C5-O6 -7°; O4-C5-C7-C8 -74° | 0.000 |
| 2 | H17-N1-C2-C3 177°; N1-C2-C3-O4 64°; C2-C3-O4-C5 -166°; C3-O4-C5-O6 -5°; O4-C5-C7-C8 -67° | 0.020 |
| 3 | H17-N1-C2-C3 -54°; N1-C2-C3-O4 62°; C2-C3-O4-C5 -169°; C3-O4-C5-O6 -3°; O4-C5-C7-C8 -74° | 0.023 |
| 4 | H17-N1-C2-C3 174°; N1-C2-C3-O4 60°; C2-C3-O4-C5 -94°; C3-O4-C5-O6 -6°; O4-C5-C7-C8 -51° | 0.024 |
| 5 | H17-N1-C2-C3 57°; N1-C2-C3-O4 -63°; C2-C3-O4-C5 177°; C3-O4-C5-O6 -2°; O4-C5-C7-C8 -93° | 0.035 |

## NCOC(=O)CC(N)=O

| conformer | shape | ΔE (eV) |
| --- | --- | --- |
| 1 | H10-N1-C2-O3 -61°; N1-C2-O3-C4 179°; C2-O3-C4-O5 1°; O3-C4-C6-C7 -145°; C4-C6-C7-N8 -33°; hydrogen bond N8-H···O5 2.00 Å | 0.000 |
| 2 | H10-N1-C2-O3 -61°; N1-C2-O3-C4 -172°; C2-O3-C4-O5 -6°; O3-C4-C6-C7 -77°; C4-C6-C7-N8 172° | 0.152 |

## NCOC(=O)CCCl

| conformer | shape | ΔE (eV) |
| --- | --- | --- |
| 1 | H9-N1-C2-O3 -61°; N1-C2-O3-C4 -179°; C2-O3-C4-O5 0°; O3-C4-C6-C7 179°; C4-C6-C7-Cl8 179° | 0.000 |
| 2 | H9-N1-C2-O3 -62°; N1-C2-O3-C4 175°; C2-O3-C4-O5 1°; O3-C4-C6-C7 140°; C4-C6-C7-Cl8 -69° | 0.005 |
| 3 | H9-N1-C2-O3 62°; N1-C2-O3-C4 -174°; C2-O3-C4-O5 -3°; O3-C4-C6-C7 -40°; C4-C6-C7-Cl8 -61° | 0.026 |
| 4 | H9-N1-C2-O3 136°; N1-C2-O3-C4 70°; C2-O3-C4-O5 2°; O3-C4-C6-C7 -151°; C4-C6-C7-Cl8 71° | 0.057 |
| 5 | H9-N1-C2-O3 97°; N1-C2-O3-C4 -70°; C2-O3-C4-O5 -2°; O3-C4-C6-C7 -95°; C4-C6-C7-Cl8 -178° | 0.097 |

## NCOC(=O)CCc1ccccc1

| conformer | shape | ΔE (eV) |
| --- | --- | --- |
| 1 | H14-N1-C2-O3 66°; N1-C2-O3-C4 -72°; C2-O3-C4-O5 -4°; O3-C4-C6-C7 -123°; C4-C6-C7-C8 58° | 0.000 |
| 2 | H14-N1-C2-O3 -60°; N1-C2-O3-C4 -177°; C2-O3-C4-O5 0°; O3-C4-C6-C7 -146°; C4-C6-C7-C8 69° | 0.086 |
| 3 | H14-N1-C2-O3 -61°; N1-C2-O3-C4 -176°; C2-O3-C4-O5 -1°; O3-C4-C6-C7 -135°; C4-C6-C7-C8 65° | 0.087 |
| 4 | H14-N1-C2-O3 -61°; N1-C2-O3-C4 -180°; C2-O3-C4-O5 0°; O3-C4-C6-C7 179°; C4-C6-C7-C8 180° | 0.110 |